Bond strengths (calculated, isolated molecules, 298.15 K, ±2 kJ/mol)

NC(=O)c1nc(O)cc(C(=O)O)n1

bond,radicals formed,bond dissociation enthalpy (kJ/mol)
C-C,N[C]=O + O=C(O)c1cc(O)n[c]n1,406.4
C-C,NC(=O)c1n[c]cc(O)n1 + O=[C]O,421.7
C-N,[NH2] + O=[C]c1nc(O)cc(C(=O)O)n1,430.6
O-H,NC(=O)c1nc([O])cc(C(=O)O)n1 + [H],439.8
C-O,NC(=O)c1nc(O)cc([C]=O)n1 + [OH],470.0
O-H,NC(=O)c1nc(O)cc(C([O])=O)n1 + [H],470.5
N-H,[NH]C(=O)c1nc(O)cc(C(=O)O)n1 + [H],484.0
C-O,NC(=O)c1n[c]cc(C(=O)O)n1 + [OH],489.3
C-H,NC(=O)c1nc(O)[c]c(C(=O)O)n1 + [H],498.7

NCc1nc(N)cc(Br)n1

bond,radicals formed,bond dissociation enthalpy (kJ/mol)
C-H,N[CH]c1nc(N)cc(Br)n1 + [H],318.9
C-N,[NH2] + [CH2]c1nc(N)cc(Br)n1,321.8
C-Br,NCc1n[c]cc(N)n1 + [Br],325.1
C-C,[CH2]N + Nc1cc(Br)n[c]n1,399.4
N-H,[NH]Cc1nc(N)cc(Br)n1 + [H],418.9
N-H,[NH]c1cc(Br)nc(CN)n1 + [H],423.3
C-N,NCc1n[c]cc(Br)n1 + [NH2],452.7
C-H,NCc1nc(N)[c]c(Br)n1 + [H],483.6

NCc1nc(O)cc(Cc2ccccc2)n1

bond,radicals formed,bond dissociation enthalpy (kJ/mol)
C-N,[NH2] + [CH2]c1nc(O)cc(Cc2ccccc2)n1,320.4
C-H,N[CH]c1nc(O)cc(Cc2ccccc2)n1 + [H],321.7
C-H,NCc1nc(O)cc([CH]c2ccccc2)n1 + [H],347.5
C-C,NCc1n[c]cc(O)n1 + [CH2]c1ccccc1,370.3
C-C,[CH2]c1cc(O)nc(CN)n1 + [c]1ccccc1,389.3
C-C,[CH2]N + Oc1cc(Cc2ccccc2)n[c]n1,395.6
N-H,[NH]Cc1nc(O)cc(Cc2ccccc2)n1 + [H],418.3
O-H,NCc1nc([O])cc(Cc2ccccc2)n1 + [H],427.8
C-H,NCc1nc(O)cc(Cc2[c]cccc2)n1 + [H],470.5
C-H,NCc1nc(O)cc(Cc2c[c]ccc2)n1 + [H],471.2
C-H,NCc1nc(O)cc(Cc2cc[c]cc2)n1 + [H],472.0
C-H,NCc1nc(O)[c]c(Cc2ccccc2)n1 + [H],485.4
C-O,NCc1n[c]cc(Cc2ccccc2)n1 + [OH],486.1